# Calculated enthalpies of homolysis (gas phase, 298.15 K, from a machine-learned potential, ±0.5 kcal/mol)

## C#Cc1ccnc(O)c1

bond: radicals formed | enthalpy of homolysis (kcal/mol)
- O-H: C#Cc1ccnc([O])c1 + [H] | 97.8
- C-H: C#Cc1c[c]nc(O)c1 + [H] | 108.9
- C-O: C#Cc1c[c]ncc1 + [OH] | 115.2
- C-H: C#Cc1[c]cnc(O)c1 + [H] | 116.0
- C-H: C#Cc1[c]c(O)ncc1 + [H] | 116.1
- C-H: [C]#Cc1ccnc(O)c1 + [H] | 133.8
- C-C: [C]#C + Oc1c[c]ccn1 | 138.7

## CCc1ccnc(O)c1

- C-C: [CH3] + [CH2]c1ccnc(O)c1 | 79.1
- C-H: C[CH]c1ccnc(O)c1 + [H] | 88.4
- O-H: CCc1ccnc([O])c1 + [H] | 96.9
- C-H: [CH2]Cc1ccnc(O)c1 + [H] | 101.8
- C-C: [CH2]C + Oc1c[c]ccn1 | 102.8
- C-H: CCc1c[c]nc(O)c1 + [H] | 108.5
- C-H: CCc1[c]cnc(O)c1 + [H] | 114.6
- C-H: CCc1[c]c(O)ncc1 + [H] | 114.8
- C-O: CCc1c[c]ncc1 + [OH] | 115.1

## COc1ccnc(O)c1

- C-O: [CH3] + [O]c1ccnc(O)c1 | 73.5
- O-H: COc1ccnc([O])c1 + [H] | 97.5
- C-H: [CH2]Oc1ccnc(O)c1 + [H] | 98.7
- C-O: C[O] + Oc1c[c]ccn1 | 103.9
- C-H: COc1c[c]nc(O)c1 + [H] | 108.8
- C-H: COc1[c]c(O)ncc1 + [H] | 115.0
- C-O: COc1c[c]ncc1 + [OH] | 115.2
- C-H: COc1[c]cnc(O)c1 + [H] | 115.2

## CSc1ccnc(O)c1

- C-S: [CH3] + Oc1cc([S])ccn1 | 72.1
- C-S: C[S] + Oc1c[c]ccn1 | 87.6
- C-H: [CH2]Sc1ccnc(O)c1 + [H] | 95.0
- O-H: CSc1ccnc([O])c1 + [H] | 97.4
- C-H: CSc1c[c]nc(O)c1 + [H] | 108.8
- C-H: CSc1[c]c(O)ncc1 + [H] | 114.4
- C-H: CSc1[c]cnc(O)c1 + [H] | 114.8
- C-O: CSc1c[c]ncc1 + [OH] | 115.1

## NCc1ccnc(O)c1

- C-N: [NH2] + [CH2]c1ccnc(O)c1 | 74.5
- C-H: N[CH]c1ccnc(O)c1 + [H] | 79.2
- C-C: [CH2]N + Oc1c[c]ccn1 | 95.7
- O-H: NCc1ccnc([O])c1 + [H] | 96.5
- N-H: [NH]Cc1ccnc(O)c1 + [H] | 100.1
- C-H: NCc1c[c]nc(O)c1 + [H] | 108.6
- C-H: NCc1[c]cnc(O)c1 + [H] | 114.6
- C-H: NCc1[c]c(O)ncc1 + [H] | 114.7
- C-O: NCc1c[c]ncc1 + [OH] | 115.0

## O=Cc1ccnc(O)c1

- C-H: O=[C]c1ccnc(O)c1 + [H] | 91.5
- C-C: [CH]=O + Oc1c[c]ccn1 | 96.9
- O-H: [O]c1cc(C=O)ccn1 + [H] | 97.9
- C-H: O=Cc1c[c]nc(O)c1 + [H] | 109.2
- C-O: O=Cc1c[c]ncc1 + [OH] | 115.3
- C-H: O=Cc1[c]c(O)ncc1 + [H] | 115.5
- C-H: O=Cc1[c]cnc(O)c1 + [H] | 115.8